## Vibrations, computed (gas phase, harmonic)

### C[C@]1(/C=C/c2ncc(C(=O)OCO)[nH]2)CCC[C@H](N)C1, C14H21N3O3

Frequencies (harmonic, cm-1): 19, 36, 43, 64, 81, 95, 116, 148, 155, 167, 174, 194, 242, 259, 273, 287, 313, 316, 331, 352, 370, 384, 423, 446, 470, 496, 519, 539, 574, 578, 590, 633, 678, 719, 738, 781, 803, 818, 827, 848, 854, 877, 895, 899, 929, 951, 957, 994, 997, 1004, 1011, 1020, 1030, 1032, 1066, 1075, 1091, 1127, 1130, 1152, 1175, 1189, 1196, 1201, 1213, 1251, 1278, 1299, 1308, 1309, 1328, 1343, 1345, 1358, 1378, 1388, 1391, 1406, 1414, 1414, 1423, 1427, 1445, 1461, 1480, 1482, 1488, 1499, 1505, 1520, 1520, 1530, 1607, 1655, 1706, 1765, 2961, 3008, 3013, 3024, 3031, 3048, 3053, 3064, 3067, 3078, 3098, 3098, 3140, 3153, 3174, 3176, 3266, 3490, 3576, 3662, 3794
Zero-point energy: 219.7 kcal/mol
Entropy at 298.15 K (vibrations below 60 cm^-1 counted as 60): 596.6 J/(mol K)
Rotational constants (GHz): 0.925, 0.105, 0.099

### C[C@]1(/C=C/c2ncc(C(=O)OCO)[nH]2)CCC[C@@H](N)C1, C14H21N3O3

Frequencies (harmonic, cm-1): 16, 28, 40, 55, 63, 92, 110, 122, 146, 156, 176, 206, 243, 259, 278, 291, 302, 322, 341, 356, 358, 378, 383, 431, 445, 470, 493, 506, 526, 581, 591, 616, 632, 727, 745, 781, 793, 808, 820, 852, 863, 874, 887, 901, 933, 946, 966, 967, 996, 1000, 1011, 1032, 1049, 1056, 1075, 1093, 1109, 1119, 1124, 1156, 1166, 1167, 1191, 1230, 1242, 1262, 1266, 1274, 1305, 1305, 1318, 1332, 1344, 1353, 1360, 1376, 1386, 1392, 1411, 1417, 1429, 1435, 1450, 1462, 1480, 1483, 1492, 1504, 1513, 1517, 1522, 1530, 1594, 1658, 1710, 1772, 2993, 3003, 3010, 3033, 3036, 3040, 3065, 3069, 3080, 3083, 3090, 3107, 3110, 3132, 3177, 3208, 3269, 3481, 3569, 3653, 3839
Zero-point energy: 219.3 kcal/mol
Entropy at 298.15 K (vibrations below 60 cm^-1 counted as 60): 605.0 J/(mol K)
Rotational constants (GHz): 0.784, 0.107, 0.102